A relaxed molecule, calculated positions (Å). Atoms in the order of the SMILES, hydrogens last

**CP(C)NC(=S)NO**

17
CP(C)NC(=S)NO
C 0.013 2.223 0.358
P -0.590 0.681 -0.413
C -2.215 0.546 0.406
N 0.276 -0.497 0.491
C 1.133 -1.436 -0.022
S 1.888 -2.578 0.933
N 1.365 -1.375 -1.336
O 2.077 -2.387 -1.955
H -0.076 2.193 1.445
H 1.054 2.381 0.085
H -0.574 3.060 -0.022
H -2.127 0.624 1.490
H -2.861 1.349 0.049
H -2.676 -0.406 0.149
H 0.210 -0.557 1.496
H 0.750 -0.890 -1.970
H 2.351 -2.932 -1.183

Bonds of each atom but hydrogen, with their lengths:
C1: P2 1.826, H9 1.091, H10 1.088, H11 1.091
P2: C1 1.826, C3 1.825, N4 1.719
C3: P2 1.825, H12 1.090, H13 1.091, H14 1.089
N4: P2 1.719, C5 1.371, H15 1.009
C5: N4 1.371, S6 1.669, N7 1.336
S6: C5 1.669
N7: C5 1.336, O8 1.384, H16 1.008
O8: N7 1.384, H17 0.984

Angles: C1–P2–C3 100°, C1–P2–N4 101°, C3–P2–N4 99°, P2–N4–C5 126°, N4–C5–S6 122°, N4–C5–N7 116°, S6–C5–N7 121°, C5–N7–O8 120°